Relaxed molecules, computed positions (nm). Atoms in no particular order

atom x y z
H1 0.1013 -0.1531 -0.1823
C2 -0.0976 -0.1138 0.1451
C3 -0.1329 -0.2153 0.0559
H4 -0.0850 -0.3063 -0.1319
H5 -0.2339 -0.3560 0.1834
N6 0.1414 0.2925 -0.0049
C7 -0.0596 -0.2281 -0.0616
C8 0.1385 0.1892 -0.0754
C9 0.0840 0.4170 -0.0524
C10 0.0459 -0.1418 -0.0900
H11 -0.1530 -0.1023 0.2375
H12 0.0823 0.4882 0.0293
H13 0.1447 0.4576 -0.1335
Cl14 0.0664 0.1844 -0.2379
H15 0.2518 0.0748 0.0578
H16 -0.2574 -0.3848 0.0109
C17 -0.2477 -0.3073 0.0868
H18 -0.0171 0.4022 -0.0902
H19 0.2566 0.0160 -0.1094
C20 0.0804 -0.0406 -0.0011
C21 0.1921 0.0562 -0.0313
C22 0.0072 -0.0275 0.1170
H23 -0.3416 -0.2523 0.0910
H24 0.0328 0.0512 0.1868

Bonds of each atom but hydrogen, with their lengths:
C2: C3 0.1397, H11 0.1083, C22 0.1386
C3: C2 0.1397, C7 0.1391, C17 0.1503
N6: C8 0.1251, C9 0.1451
C7: C3 0.1391, H4 0.1082, C10 0.1392
C8: N6 0.1251, Cl14 0.1778, C21 0.1500
C9: N6 0.1451, H12 0.1084, H13 0.1091, H18 0.1089
C10: H1 0.1082, C7 0.1392, C20 0.1390
Cl14: C8 0.1778
C17: C3 0.1503, H5 0.1091, H16 0.1089, H23 0.1089
C20: C10 0.1390, C21 0.1509, C22 0.1396
C21: C8 0.1500, H15 0.1089, H19 0.1090, C20 0.1509
C22: C2 0.1386, C20 0.1396, H24 0.1083

Double bond: N6=C8
Aromatic bonds: C2:C3, C2:C22, C3:C7, C7:C10, C10:C20, C20:C22

SMILES: C/N=C(\Cl)Cc1ccc(C)cc1

Atoms in the order of the SMILES: C9, N6, C8, Cl14, C21, C20, C22, C2, C3, C17, C7, C10


atom x y z
H1 0.2434 0.2282 -0.0204
H2 0.0296 -0.1179 -0.1914
H3 -0.3067 0.0492 0.0612
N4 -0.0920 -0.0684 -0.0238
C5 0.1614 0.1747 0.0274
F6 0.2166 0.0696 0.0994
H7 -0.2038 0.0047 0.1978
H8 0.1105 0.2399 0.0979
C9 0.0654 0.1204 -0.0762
H10 0.1188 0.0533 -0.1430
C11 0.0851 -0.2375 -0.0207
H12 0.1612 -0.1685 0.0155
O13 -0.1200 0.1392 0.0641
C14 -0.0525 0.0511 -0.0134
H15 0.1335 -0.3155 -0.0794
H16 0.0374 -0.2836 0.0656
C17 -0.2334 0.0864 0.1323
C18 -0.0184 -0.1641 -0.1046
H19 0.0285 0.2048 -0.1348
H20 -0.2738 0.1691 0.1897
H21 -0.0910 -0.2355 -0.1433

Bonds of each atom but hydrogen, with their lengths:
N4: C14 0.1263, C18 0.1453
C5: H1 0.1090, F6 0.1388, H8 0.1087, C9 0.1513
F6: C5 0.1388
C9: C5 0.1513, H10 0.1087, C14 0.1505, H19 0.1092
C11: H12 0.1089, H15 0.1090, H16 0.1088, C18 0.1521
O13: C14 0.1354, C17 0.1425
C14: N4 0.1263, C9 0.1505, O13 0.1354
C17: H3 0.1087, H7 0.1088, O13 0.1425, H20 0.1085
C18: H2 0.1094, N4 0.1453, C11 0.1521, H21 0.1089

Double bond: N4=C14

SMILES: CC/N=C(\CCF)OC

Atoms in the order of the SMILES: C11, C18, N4, C14, C9, C5, F6, O13, C17


atom x y z
H1 0.1676 -0.3820 0.2256
C2 0.0346 -0.0528 0.0752
C3 -0.0582 0.2979 -0.1455
O4 0.0398 -0.0046 -0.2759
H5 0.0120 0.3354 -0.0712
C6 0.1316 -0.1727 0.2591
H7 -0.1036 0.3797 -0.2004
C8 0.0837 -0.0542 0.2055
C9 0.0817 -0.2866 0.0537
C10 0.0338 -0.1682 -0.0021
C11 -0.0929 0.0730 -0.0836
H12 0.0816 -0.3764 -0.0063
H13 0.0011 -0.1662 -0.1050
C14 -0.1621 0.2076 -0.0820
C15 -0.0067 0.0838 -0.2104
O16 0.0123 0.2147 -0.2390
H17 -0.1622 -0.0108 -0.0880
O18 -0.0108 0.0696 0.0313
H19 0.1695 -0.1738 0.3603
F20 -0.2726 0.2002 -0.1649
H21 0.0830 0.0374 0.2627
C22 0.1304 -0.2897 0.1835
H23 -0.1938 0.2384 0.0172

Bonds of each atom but hydrogen, with their lengths:
C2: C8 0.1393, C10 0.1389, O18 0.1377
C3: H5 0.1089, H7 0.1085, C14 0.1516, O16 0.1436
O4: C15 0.1194
C6: C8 0.1386, H19 0.1081, C22 0.1393
C8: C2 0.1393, C6 0.1386, H21 0.1080
C9: C10 0.1394, H12 0.1080, C22 0.1387
C10: C2 0.1389, C9 0.1394, H13 0.1080
C11: C14 0.1514, C15 0.1537, H17 0.1088, O18 0.1413
C14: C3 0.1516, C11 0.1514, F20 0.1383, H23 0.1086
C15: O4 0.1194, C11 0.1537, O16 0.1353
O16: C3 0.1436, C15 0.1353
O18: C2 0.1377, C11 0.1413
F20: C14 0.1383
C22: H1 0.1081, C6 0.1393, C9 0.1387

Double bond: O4=C15
Aromatic bonds: C2:C8, C2:C10, C6:C8, C6:C22, C9:C10, C9:C22

SMILES: O=C1OC[C@@H](F)[C@@H]1Oc1ccccc1

Atoms in the order of the SMILES: O4, C15, O16, C3, C14, F20, C11, O18, C2, C8, C6, C22, C9, C10


atom x y z
H1 0.0700 0.3648 0.0476
H2 0.3513 -0.1184 -0.0860
C3 -0.0254 0.1915 -0.0328
C4 0.2462 -0.1058 -0.0601
H5 0.2389 -0.0345 0.0218
O6 0.0965 0.1401 -0.0695
H7 -0.0864 -0.3860 -0.0532
O8 -0.0265 -0.1971 0.0073
C9 -0.0682 -0.2863 -0.0942
H10 -0.0624 -0.0412 0.1865
C11 -0.2645 0.3030 0.0534
H12 0.0385 0.0894 -0.2623
C13 0.1146 -0.1544 0.1916
H14 0.0060 -0.2934 -0.1736
C15 0.0303 -0.0625 0.2377
H16 -0.1437 0.4653 0.1255
H17 -0.1610 -0.2469 -0.1347
C18 -0.1442 0.3697 0.0752
H19 -0.3566 0.1266 -0.0269
H20 -0.3576 0.3465 0.0867
C21 0.0920 -0.2378 0.0689
C22 -0.2639 0.1798 -0.0110
C23 0.1693 -0.0558 -0.1783
O24 0.2034 -0.2357 -0.0180
C25 0.0971 0.0558 -0.1777
H26 0.1718 -0.1139 -0.2694
C27 -0.1444 0.1228 -0.0539
H28 0.2079 -0.1749 0.2428
C29 -0.0244 0.3146 0.0321
H30 0.0846 -0.3436 0.0965
H31 0.0532 -0.0065 0.3272
H32 -0.1424 0.0249 -0.0994

Bonds of each atom but hydrogen, with their lengths:
C3: O6 0.1373, C27 0.1390, C29 0.1392
C4: H2 0.1090, H5 0.1088, C23 0.1496, O24 0.1431
O6: C3 0.1373, C25 0.1372
O8: C9 0.1414, C21 0.1396
C9: H7 0.1093, O8 0.1414, H14 0.1089, H17 0.1086
C11: C18 0.1393, H20 0.1080, C22 0.1390
C13: C15 0.1330, C21 0.1501, H28 0.1084
C15: H10 0.1080, C13 0.1330, H31 0.1080
C18: C11 0.1393, H16 0.1080, C29 0.1387
C21: O8 0.1396, C13 0.1501, O24 0.1413, H30 0.1096
C22: C11 0.1390, H19 0.1081, C27 0.1392
C23: C4 0.1496, C25 0.1329, H26 0.1081
O24: C4 0.1431, C21 0.1413
C25: O6 0.1372, H12 0.1083, C23 0.1329
C27: C3 0.1390, C22 0.1392, H32 0.1080
C29: H1 0.1080, C3 0.1392, C18 0.1387

Double bonds: C13=C15, C23=C25
Aromatic bonds: C3:C27, C3:C29, C11:C18, C11:C22, C18:C29, C22:C27

SMILES: C=C[C@@H](OC)OC/C=C\Oc1ccccc1

Atoms in the order of the SMILES: C15, C13, C21, O8, C9, O24, C4, C23, C25, O6, C3, C27, C22, C11, C18, C29